Calculated geometry (isolated molecules, Å, at the energy minimum)

26
C7H15N3O
H 0.863 -1.552 -2.686
C -0.207 0.341 0.578
H 0.476 3.148 -1.334
C 0.443 1.136 -0.559
H -2.049 -0.099 1.266
H -0.697 0.302 -2.177
H -0.727 -1.961 -0.884
C -0.126 2.544 -0.656
N 0.017 -1.590 2.976
H 0.820 -2.706 -0.465
H 1.501 1.211 -0.288
H -0.137 3.040 0.316
H 0.856 0.974 -2.664
N -1.652 0.235 0.396
H 0.901 -2.714 1.633
C 0.410 -1.757 1.764
H 2.044 -0.892 -1.555
H -1.143 2.537 -1.050
H -0.928 -0.457 4.109
O -0.697 -0.375 3.183
C 0.316 -1.754 -0.628
H 0.062 0.824 1.515
N 0.377 -0.997 0.624
C 0.975 -0.987 -1.760
C 0.352 0.396 -1.887
H -2.049 1.151 0.232
SMILES: C[C@@H]1CCCN(/C=N\O)[C@@H]1N

26
C7H15N3O
H -1.768 -0.944 1.097
C 1.139 -0.734 -0.509
C -1.683 -0.456 0.122
C 1.371 -0.067 -1.860
H -1.915 -2.316 -0.907
C -1.231 -1.467 -0.915
H 0.567 3.589 2.173
O 0.454 2.750 1.723
H -1.280 -1.018 -1.909
H 0.186 -2.463 0.345
H 2.105 -1.093 -0.142
N 0.724 -0.253 1.864
H -2.658 -0.046 -0.137
N -0.739 0.660 0.212
H 1.684 -0.800 -2.603
N -0.860 2.902 1.195
C 0.642 0.294 0.513
C -1.287 1.865 0.569
H 0.466 0.420 -2.221
H 1.628 -0.685 2.008
H 2.147 0.695 -1.788
H 1.230 1.201 0.393
H -2.308 1.994 0.231
H 0.653 0.514 2.522
C 0.188 -1.926 -0.605
H 0.545 -2.617 -1.371
SMILES: C[C@@H]1CCCN(/C=N\O)[C@H]1N

21
C5H12BNO2
C -1.298 -1.072 -1.033
O 1.641 -2.337 0.239
C -0.757 -0.491 0.270
H -1.293 -0.315 -1.816
C 0.790 1.370 0.173
H -0.872 -1.234 1.065
H 1.479 1.697 -0.603
H -1.422 0.946 1.739
C -1.469 0.808 0.658
H 3.676 -1.110 0.114
H -0.866 1.918 -1.098
H 0.740 -2.651 0.301
O 3.009 -0.423 0.104
C -0.631 1.880 -0.034
B 1.747 -0.963 0.168
H -0.782 2.875 0.380
N 0.645 -0.087 0.161
H -2.515 0.811 0.358
H -2.321 -1.428 -0.899
H 1.186 1.712 1.133
H -0.687 -1.905 -1.379
SMILES: C[C@@H]1CCCN1B(O)O

29
C8H15F2N3O
H -1.607 0.084 1.324
H 0.691 -1.910 0.102
H 2.436 -0.098 -1.325
H 0.620 0.950 0.397
N 2.725 1.289 2.397
C 0.673 -0.122 2.212
H 0.494 1.094 -1.955
H -1.578 -0.209 -2.789
F -0.134 0.717 2.920
N 1.163 -1.018 0.051
C 0.329 -0.054 0.727
F 0.418 -1.373 2.682
N -1.088 -0.324 0.555
C 0.456 0.021 -2.156
H -3.621 0.234 -1.591
H -1.002 -1.556 -1.820
C 2.124 0.172 2.505
O 1.886 2.305 1.933
H -3.290 -1.237 -0.660
C -3.140 -0.158 -0.696
C -0.972 -0.467 -1.918
C 1.525 -0.700 -1.328
H 2.733 -0.654 2.843
H -3.631 0.282 0.172
H -1.528 1.250 -0.791
H 1.780 -1.646 -1.806
C -1.655 0.159 -0.703
H 0.718 -0.094 -3.210
H 2.473 3.065 1.928
SMILES: C[C@@H]1CCCN[C@H](C(F)(F)/C=N\O)N1

25
C8H14N2O
C 1.782 0.685 -1.138
H 1.828 1.695 -0.708
H -3.069 -0.144 0.948
N 0.414 -2.485 -1.389
O 1.811 0.722 -2.541
H -2.036 -0.757 -1.210
C 0.497 0.031 -0.617
C 0.404 0.057 0.924
C 0.454 -1.371 -1.083
H -1.051 -0.359 2.448
H -0.526 1.724 -0.975
H -2.684 0.871 -1.334
H 2.505 -0.316 1.383
H -2.119 1.333 1.014
H 1.386 -0.665 2.695
H 0.481 1.116 1.196
C -2.107 0.292 0.676
C -1.930 0.263 -0.837
H 1.498 -1.766 1.323
N -0.614 0.751 -1.257
H 2.657 0.132 -0.807
C -0.969 -0.454 1.365
C 1.519 -0.716 1.615
H 0.902 0.882 -2.823
H -1.035 -1.521 1.134
SMILES: C[C@@H]1CCCN[C@@]1(C#N)CO

25
C8H14N2O
H -0.131 1.851 1.435
C -1.496 -0.783 -1.148
H 0.156 -2.691 -0.157
H 0.565 -0.754 -1.702
C -0.021 -0.642 -0.789
H -1.748 -0.180 -2.019
H 1.523 -1.687 0.293
H 1.264 0.009 2.230
H -0.308 0.153 3.025
C -0.164 -1.466 1.600
H -1.249 -1.579 1.572
H 0.223 -2.198 2.309
H -1.711 -1.823 -1.394
C -0.229 1.892 -1.109
H 0.029 2.850 -0.646
C 0.432 -1.705 0.217
H -2.141 -0.487 -0.323
C 0.300 0.758 -0.221
H -1.311 1.815 -1.147
H 1.185 2.004 -2.434
N -0.298 0.911 1.096
C 0.179 -0.066 2.076
O 0.243 1.816 -2.433
C 1.782 0.914 -0.177
N 2.926 1.090 -0.155
SMILES: C[C@@H]1CCCN[C@]1(C#N)CO